Bond strengths (calculated, isolated molecules, 298.15 K, machine-learned potential, ±0.5 kcal/mol)

CNC1CNCOC1N

| bond | radicals formed | bond dissociation enthalpy (kcal/mol) |
| --- | --- | --- |
| C-N | [CH3] + [NH]C1CNCOC1N | 80.1 |
| C-N | C[NH] + NC1[CH]CNCO1 | 82.7 |
| C-N | CNC1[CH]OCNC1 + [NH2] | 88.7 |
| C-H | [CH2]NC1CNCOC1N + [H] | 91.7 |
| C-H | CNC1CNCO[C]1N + [H] | 92.5 |
| C-H | CN[C]1CNCOC1N + [H] | 92.7 |
| C-H | CNC1[CH]NCOC1N + [H] | 93.7 |
| N-H | C[N]C1CNCOC1N + [H] | 94.4 |
| C-H | CNC1CN[CH]OC1N + [H] | 94.6 |
| N-H | CNC1C[N]COC1N + [H] | 96.0 |
| N-H | CNC1CNCOC1[NH] + [H] | 99.6 |

CNC1CNCS1

| bond | radicals formed | bond dissociation enthalpy (kcal/mol) |
| --- | --- | --- |
| C-N | C[NH] + [CH]1CNCS1 | 77.5 |
| C-N | [CH3] + [NH]C1CNCS1 | 80.2 |
| C-H | CNC1CN[CH]S1 + [H] | 91.2 |
| C-H | CN[C]1CNCS1 + [H] | 91.7 |
| N-H | C[N]C1CNCS1 + [H] | 93.0 |
| C-H | [CH2]NC1CNCS1 + [H] | 93.7 |
| N-H | CNC1C[N]CS1 + [H] | 93.9 |
| C-H | CNC1[CH]NCS1 + [H] | 94.7 |

CNC1CSCCC1O

| bond | radicals formed | bond dissociation enthalpy (kcal/mol) |
| --- | --- | --- |
| C-N | [CH3] + [NH]C1CSCCC1O | 82.5 |
| C-N | C[NH] + OC1[CH]CSCC1 | 84.9 |
| C-H | CNC1CSCC[C]1O + [H] | 92.7 |
| C-H | [CH2]NC1CSCCC1O + [H] | 92.9 |
| C-H | CNC1[CH]SCCC1O + [H] | 93.1 |
| C-H | CN[C]1CSCCC1O + [H] | 94.4 |
| N-H | C[N]C1CSCCC1O + [H] | 94.9 |
| C-H | CNC1CS[CH]CC1O + [H] | 94.9 |
| C-H | CNC1CSC[CH]C1O + [H] | 98.6 |
| C-O | CNC1[CH]CCSC1 + [OH] | 98.8 |
| O-H | CNC1CSCCC1[O] + [H] | 107.1 |

CNC1CSCN1CN

| bond | radicals formed | bond dissociation enthalpy (kcal/mol) |
| --- | --- | --- |
| C-N | CNC1CSC[N]1 + [CH2]N | 75.5 |
| C-N | C[NH] + NCN1[CH]CSC1 | 81.2 |
| C-N | [CH2]N1CSCC1NC + [NH2] | 81.5 |
| C-N | [CH3] + [NH]C1CSCN1CN | 84.2 |
| C-H | CNC1CS[CH]N1CN + [H] | 89.4 |
| C-H | CNC1[CH]SCN1CN + [H] | 91.6 |
| C-H | CNC1CSCN1[CH]N + [H] | 92.1 |
| C-H | CN[C]1CSCN1CN + [H] | 92.7 |
| C-H | [CH2]NC1CSCN1CN + [H] | 93.7 |
| N-H | C[N]C1CSCN1CN + [H] | 97.2 |
| N-H | CNC1CSCN1C[NH] + [H] | 101.6 |

CNC1NC(C#Cc2cc[nH]n2)CS1

| bond | radicals formed | bond dissociation enthalpy (kcal/mol) |
| --- | --- | --- |
| C-N | C[NH] + C(#CC1CS[CH]N1)c1cc[nH]n1 | 78.8 |
| C-H | CNC1N[C](C#Cc2cc[nH]n2)CS1 + [H] | 79.9 |
| C-N | [CH3] + [NH]C1NC(C#Cc2cc[nH]n2)CS1 | 81.0 |
| C-H | CN[C]1NC(C#Cc2cc[nH]n2)CS1 + [H] | 90.1 |
| C-H | CNC1NC(C#Cc2cc[nH]n2)[CH]S1 + [H] | 93.2 |
| C-H | [CH2]NC1NC(C#Cc2cc[nH]n2)CS1 + [H] | 93.2 |
| N-H | C[N]C1NC(C#Cc2cc[nH]n2)CS1 + [H] | 94.5 |
| N-H | CNC1[N]C(C#Cc2cc[nH]n2)CS1 + [H] | 97.8 |
| N-H | CNC1NC(C#CC2=N[N]C=C2)CS1 + [H] | 103.2 |
| C-C | CNC1N[CH]CS1 + [C]#Cc1cc[nH]n1 | 115.8 |
| C-H | CNC1NC(C#Cc2c[c][nH]n2)CS1 + [H] | 119.6 |
| C-H | CNC1NC(C#Cc2[c]c[nH]n2)CS1 + [H] | 121.5 |
| C-C | [C]#CC1CSC(NC)N1 + [c]1cc[nH]n1 | 143.9 |